Calculated forces (eV/Å, ±0.009) and positions (Å), a distorted molecule. Atoms in the order of the SMILES, hydrogens last

**C#CCO/C=C/CCl**

Energy above the relaxed shape: 0.34 eV

| atom | Fx (eV/Å) | Fy (eV/Å) | Fz (eV/Å) | x (Å) | y (Å) | z (Å) |
| --- | --- | --- | --- | --- | --- | --- |
| C1 | 3.94 | -2.63 | -4.39 | -0.80 | -0.28 | 2.90 |
| C2 | -3.28 | 2.29 | 3.72 | -0.03 | -0.79 | 2.05 |
| C3 | 1.07 | -0.41 | 0.98 | 0.87 | -1.35 | 1.08 |
| O4 | 0.72 | -0.10 | 0.00 | 1.66 | -0.39 | 0.43 |
| C5 | -0.86 | 0.68 | -0.30 | 1.06 | 0.32 | -0.53 |
| C6 | -0.59 | -0.07 | -0.70 | -0.25 | 0.36 | -0.82 |
| C7 | 3.05 | 0.45 | -0.26 | -0.79 | 1.22 | -1.92 |
| Cl8 | -0.33 | -0.37 | -0.28 | -1.33 | 0.31 | -3.34 |
| H9 | -1.19 | 0.76 | 1.29 | -1.44 | 0.12 | 3.58 |
| H10 | -0.18 | 0.13 | -0.05 | 1.59 | -2.00 | 1.58 |
| H11 | -0.63 | -0.66 | -1.02 | 0.34 | -1.94 | 0.38 |
| H12 | 0.46 | 0.21 | -0.19 | 1.73 | 0.96 | -1.04 |
| H13 | 0.01 | -0.09 | 0.25 | -0.98 | -0.26 | -0.34 |
| H14 | -1.31 | 0.62 | 0.40 | -1.58 | 1.83 | -1.60 |
| H15 | -0.87 | -0.81 | 0.54 | 0.01 | 1.92 | -2.32 |